## Bond dissociation enthalpies (computed, gas phase, 298.15 K, from a machine-learned potential, ±0.5 kcal/mol)

### ClCc1cnns1

bond: radicals formed; bond dissociation enthalpy (kcal/mol)
C-H: ClCc1[c]nns1 + [H]; 116.8
C-C: [CH2]Cl + [c]1cnns1; 104.6
C-H: Cl[CH]c1cnns1 + [H]; 84.8
C-Cl: [Cl] + [CH2]c1cnns1; 68.7

### NN1C=CC=CC1

C-H: NN1C=[C]C=CC1 + [H]; 115.5
C-H: NN1C=CC=[C]C1 + [H]; 112.3
C-H: NN1C=C[C]=CC1 + [H]; 111.4
C-H: NN1[C]=CC=CC1 + [H]; 108.5
N-H: [NH]N1C=CC=CC1 + [H]; 78.0
C-H: NN1[CH]C=CC=C1 + [H]; 69.4
N-N: [NH2] + C1=CC[N]C=C1; 43.4

### CN(C)CNc1cccc(N(C)C)c1

C-H: CN(C)CNc1[c]ccc(N(C)C)c1 + [H]; 113.5
C-H: CN(C)CNc1cc[c]c(N(C)C)c1 + [H]; 112.0
C-H: CN(C)CNc1c[c]cc(N(C)C)c1 + [H]; 111.9
C-H: CN(C)CNc1[c]c(N(C)C)ccc1 + [H]; 111.2
C-N: CN(C)C[NH] + CN(C)c1c[c]ccc1; 100.3
C-N: CN(C)CNc1c[c]ccc1 + C[N]C; 93.7
C-H: [CH2]N(C)CNc1cccc(N(C)C)c1 + [H]; 91.8
C-H: CN(C)[CH]Nc1cccc(N(C)C)c1 + [H]; 90.1
C-H: [CH2]N(C)c1cccc(NCN(C)C)c1 + [H]; 89.8
N-H: CN(C)C[N]c1cccc(N(C)C)c1 + [H]; 88.5
C-N: [CH3] + C[N]CNc1cccc(N(C)C)c1; 79.5
C-N: C[N]C + [CH2]Nc1cccc(N(C)C)c1; 72.8
C-N: C[N]c1cccc(NCN(C)C)c1 + [CH3]; 69.2
C-N: [CH2]N(C)C + CN(C)c1cccc([NH])c1; 67.1

### CC(C)C1=CC2CCC1C2

C-H: CC(C)C1=[C]C2CCC1C2 + [H]; 113.9
C-H: CC(C)C1=C[C]2CCC1C2 + [H]; 108.0
C-H: CC(C)C1=CC2CC[C]1C2 + [H]; 107.9
C-H: CC(C)C1=CC2[CH]C1CC2 + [H]; 104.6
C-C: C[CH]C + [C]1=CC2CCC1C2; 103.8
C-H: [CH2]C(C)C1=CC2CCC1C2 + [H]; 102.1
C-H: CC(C)C1=CC2[CH]CC1C2 + [H]; 99.3
C-H: CC(C)C1=CC2C[CH]C1C2 + [H]; 99.0
C-H: C[C](C)C1=CC2CCC1C2 + [H]; 82.2
C-C: [CH3] + C[CH]C1=CC2CCC1C2; 72.8